Calculated bonds broken and formed (isolated molecules, 298.15 K, bond dissociation enthalpies in kJ/mol, machine-learned potential, ±2 kJ/mol)

NC(=O)CC(=O)OCCO + water, O -> OCO + COC(=O)CC(N)=O
Broken: C-C in NC(=O)CC(=O)OCCO 368, O-H in water, O 496
Formed: C-O in OCO 413, C-H in COC(=O)CC(N)=O 419
ΔH = 864 - 832 = 32 kJ/mol

OCc1ccc(-c2ccccc2)o1 + methane, C -> CCc1ccc(-c2ccccc2)o1 + water, O
Broken: C-O in OCc1ccc(-c2ccccc2)o1 317, C-H in methane, C 438
Formed: C-C in CCc1ccc(-c2ccccc2)o1 304, O-H in water, O 496
ΔH = 755 - 800 = -45 kJ/mol